Calculated bond dissociation enthalpy by substituent (gas phase, 298.15 K, ±0.5 kcal/mol):

substituent: molecule | product | bond dissociation enthalpy (kcal/mol)
4-methoxyphenyl: COc1ccc(C(N)(O)C[SiH3])cc1 | COc1ccc([C](O)C[SiH3])cc1 + [NH2] | 77.0
carbamoyl: NC(=O)C(N)(O)C[SiH3] | NC(=O)[C](O)C[SiH3] + [NH2] | 78.3
cyclopropyl: NC(O)(C[SiH3])C1CC1 | [NH2] + O[C](C[SiH3])C1CC1 | 86.2
H: NC(O)C[SiH3] | [NH2] + O[CH]C[SiH3] | 88.0
chloro: NC(O)(Cl)C[SiH3] | [NH2] + O[C](Cl)C[SiH3] | 88.4
trifluoromethoxy: NC(O)(C[SiH3])OC(F)(F)F | [NH2] + O[C](C[SiH3])OC(F)(F)F | 90.5

dimethylamino: CN(C)CC(=O)CCN | CN(C)C[C]=O + [CH2]CN | 83.3
tert-butyl: CC(C)(C)CC(=O)CCN | CC(C)(C)C[C]=O + [CH2]CN | 84.3
bromo: NCCC(=O)CBr | [CH2]CN + O=[C]CBr | 85.0
amino: NCCC(=O)CN | [CH2]CN + NC[C]=O | 85.2
cyclopropyl: NCCC(=O)CC1CC1 | [CH2]CN + O=[C]CC1CC1 | 85.3
H: CC(=O)CCN | C[C]=O + [CH2]CN | 85.3
vinyl: C=CCC(=O)CCN | C=CC[C]=O + [CH2]CN | 85.4
benzyl: NCCC(=O)CCc1ccccc1 | [CH2]CN + O=[C]CCc1ccccc1 | 85.4
ethyl: CCCC(=O)CCN | CCC[C]=O + [CH2]CN | 85.5
isopropyl: CC(C)CC(=O)CCN | CC(C)C[C]=O + [CH2]CN | 85.5
methyl: CCC(=O)CCN | CC[C]=O + [CH2]CN | 85.5
methoxy: COCC(=O)CCN | COC[C]=O + [CH2]CN | 85.6
chloro: NCCC(=O)CCl | [CH2]CN + O=[C]CCl | 85.8
mercapto: NCCC(=O)CS | [CH2]CN + O=[C]CS | 86.0
propargyl: C#CCCC(=O)CCN | C#CCC[C]=O + [CH2]CN | 86.0
aminomethyl: NCCC(=O)CCN | [CH2]CN + NCC[C]=O | 86.1
phenyl: NCCC(=O)Cc1ccccc1 | [CH2]CN + O=[C]Cc1ccccc1 | 86.2
methylperoxy: COOCC(=O)CCN | COOC[C]=O + [CH2]CN | 86.2
fluoro: NCCC(=O)CF | [CH2]CN + O=[C]CF | 86.4
methylthio: CSCC(=O)CCN | CSC[C]=O + [CH2]CN | 86.4
acetyl: CC(=O)CC(=O)CCN | CC(=O)C[C]=O + [CH2]CN | 86.4
formyl: NCCC(=O)CC=O | [CH2]CN + O=[C]CC=O | 86.4
trifluoromethyl: NCCC(=O)CC(F)(F)F | [CH2]CN + O=[C]CC(F)(F)F | 86.5
methoxycarbonyl: COC(=O)CC(=O)CCN | COC(=O)C[C]=O + [CH2]CN | 86.6
hydroxymethyl: NCCC(=O)CCO | [CH2]CN + O=[C]CCO | 86.7
ethynyl: C#CCC(=O)CCN | C#CC[C]=O + [CH2]CN | 87.0
carboxy: NCCC(=O)CC(=O)O | [CH2]CN + O=[C]CC(=O)O | 87.1
carbamoyl: NCCC(=O)CC(N)=O | [CH2]CN + NC(=O)C[C]=O | 87.2
acetoxy: CC(=O)OCC(=O)CCN | CC(=O)OC[C]=O + [CH2]CN | 87.3
nitro: NCCC(=O)C[N+](=O)[O-] | [CH2]CN + O=[C]C[N+](=O)[O-] | 87.8
dimethylphosphoryl: CP(C)(=O)CC(=O)CCN | CP(C)(=O)C[C]=O + [CH2]CN | 88.0
acetamido: CC(=O)NCC(=O)CCN | CC(=O)NC[C]=O + [CH2]CN | 88.2
hydroxy: NCCC(=O)CO | [CH2]CN + O=[C]CO | 88.3
cyano: N#CCC(=O)CCN | N#CC[C]=O + [CH2]CN | 88.3
methylsulfonyl: CS(=O)(=O)CC(=O)CCN | CS(=O)(=O)C[C]=O + [CH2]CN | 89.6
sulfooxy: NCCC(=O)COS(=O)(=O)O | [CH2]CN + O=[C]COS(=O)(=O)O | 91.8

ethyl: CCCCC(C)P(C)(C)=O | [CH2]C(CCCC)P(C)(C)=O + [H] | 99.0
H: CCC(C)P(C)(C)=O | [CH2]C(CC)P(C)(C)=O + [H] | 99.0
vinyl: C=CCCC(C)P(C)(C)=O | [CH2]C(CCC=C)P(C)(C)=O + [H] | 99.5
aminomethyl: CC(CCCN)P(C)(C)=O | [CH2]C(CCCN)P(C)(C)=O + [H] | 99.7
carbamoyl: CC(CCC(N)=O)P(C)(C)=O | [CH2]C(CCC(N)=O)P(C)(C)=O + [H] | 100.1
amino: CC(CCN)P(C)(C)=O | [CH2]C(CCN)P(C)(C)=O + [H] | 100.2
nitro: CC(CC[N+](=O)[O-])P(C)(C)=O | [CH2]C(CC[N+](=O)[O-])P(C)(C)=O + [H] | 100.3
formyl: CC(CCC=O)P(C)(C)=O | [CH2]C(CCC=O)P(C)(C)=O + [H] | 100.6